# Bond strengths, calculated (isolated molecules, 298.15 K, some bonds left out, from a machine-learned potential, ±0.6 kcal/mol)

## C#CC(CN(C)C)=NO

bond: radicals formed, bond dissociation enthalpy (kcal/mol)
- C-C: [C]#C + CN(C)C[C]=NO, 129.3
- C-C: C#C[C]=NO + [CH2]N(C)C, 84.1
- C-N: C#CC([CH2])=NO + C[N]C, 66.3
- C-N: C#CC(C[N]C)=NO + methyl radical ([CH3]), 80.8
- N-O: C#CC(=[N])CN(C)C + hydroxyl radical ([OH]), 63.1
- C-H: [C]#CC(CN(C)C)=NO + hydrogen atom ([H]), 130.6
- C-H: C#CC([CH]N(C)C)=NO + hydrogen atom ([H]), 86.0
- C-H: C#CC(CN([CH2])C)=NO + hydrogen atom ([H]), 93.2
- O-H: C#CC(CN(C)C)=N[O] + hydrogen atom ([H]), 83.8

## C#CCC(CCC(=O)O)=NO

- C-C: [C]#C + [CH2]C(CCC(=O)O)=NO, 111.8
- C-C: C#C[CH2] + O=C(O)CC[C]=NO, 85.4
- C-C: C#CC[C]=NO + [CH2]CC(=O)O, 99.5
- C-C: C#CCC([CH2])=NO + [CH2]C(=O)O, 73.4
- C-C: C#CCC(C[CH2])=NO + O=[C]O, 94.6
- C-O: C#CCC(CC[C]=O)=NO + hydroxyl radical ([OH]), 109.7
- N-O: C#CCC(=[N])CCC(=O)O + hydroxyl radical ([OH]), 62.7
- C-H: [C]#CCC(CCC(=O)O)=NO + hydrogen atom ([H]), 133.3
- C-H: C#C[CH]C(CCC(=O)O)=NO + hydrogen atom ([H]), 81.0
- C-H: C#CCC([CH]CC(=O)O)=NO + hydrogen atom ([H]), 88.6
- C-H: C#CCC(C[CH]C(=O)O)=NO + hydrogen atom ([H]), 94.6
- O-H: C#CCC(CCC([O])=O)=NO + hydrogen atom ([H]), 109.8
- O-H: C#CCC(CCC(=O)O)=N[O] + hydrogen atom ([H]), 85.0

## C#CCC(Cc1ccc(F)cc1)=NO

- C-C: [C]#C + [CH2]C(Cc1ccc(F)cc1)=NO, 112.8
- C-C: C#C[CH2] + ON=[C]Cc1ccc(F)cc1, 86.2
- C-C: C#CC[C]=NO + [CH2]c1ccc(F)cc1, 87.3
- C-C: C#CCC([CH2])=NO + Fc1cc[c]cc1, 90.6
- C-F: C#CCC(Cc1cc[c]cc1)=NO + fluorine atom ([F]), 126.5
- N-O: C#CCC(=[N])Cc1ccc(F)cc1 + hydroxyl radical ([OH]), 61.9
- C-H: [C]#CCC(Cc1ccc(F)cc1)=NO + hydrogen atom ([H]), 133.4
- C-H: C#C[CH]C(Cc1ccc(F)cc1)=NO + hydrogen atom ([H]), 80.4
- C-H: C#CCC([CH]c1ccc(F)cc1)=NO + hydrogen atom ([H]), 81.8
- C-H: C#CCC(Cc1[c]cc(F)cc1)=NO + hydrogen atom ([H]), 113.2
- C-H: C#CCC(Cc1c[c]c(F)cc1)=NO + hydrogen atom ([H]), 115.0
- O-H: C#CCC(Cc1ccc(F)cc1)=N[O] + hydrogen atom ([H]), 85.3

## C#CCCC(=NO)c1ccc([N+](=O)[O-])cc1

- C-C: [C]#C + [CH2]CC(=NO)c1ccc([N+](=O)[O-])cc1, 125.2
- C-C: C#C[CH2] + [CH2]C(=NO)c1ccc([N+](=O)[O-])cc1, 66.0
- C-C: C#CC[CH2] + O=[N+]([O-])c1ccc([C]=NO)cc1, 95.6
- N-O: C#CCCC(=[N])c1ccc([N+](=O)[O-])cc1 + hydroxyl radical ([OH]), 64.0
- C-C: C#CCC[C]=NO + O=[N+]([O-])c1cc[c]cc1, 110.3
- C-H: [C]#CCCC(=NO)c1ccc([N+](=O)[O-])cc1 + hydrogen atom ([H]), 133.6
- C-H: C#C[CH]CC(=NO)c1ccc([N+](=O)[O-])cc1 + hydrogen atom ([H]), 88.6
- C-H: C#CC[CH]C(=NO)c1ccc([N+](=O)[O-])cc1 + hydrogen atom ([H]), 89.8
- O-H: C#CCCC(=N[O])c1ccc([N+](=O)[O-])cc1 + hydrogen atom ([H]), 83.9
- C-H: C#CCCC(=NO)c1[c]cc([N+](=O)[O-])cc1 + hydrogen atom ([H]), 112.7
- C-H: C#CCCC(=NO)c1c[c]c([N+](=O)[O-])cc1 + hydrogen atom ([H]), 115.5